## Bonds broken and formed (calculated, gas phase, 298.15 K, bond dissociation enthalpies in kJ/mol, machine-learned potential, ±1.9 kJ/mol)

COCC(=O)Br + methane (C) -> CCC(=O)Br + methanol (CO): ΔH -29.1 kJ/mol
  broken: C-O in COCC(=O)Br 332.9, C-H in methane (C) 438.0
  formed: C-C in CCC(=O)Br 361.9, O-H in methanol (CO) 438.1

C=CCCCOO + methane (C) -> C=CCCCOOC + hydrogen ([H][H]): ΔH 79.0 kJ/mol
  broken: O-H in C=CCCCOO 354.0, C-H in methane (C) 438.0
  formed: O-C in C=CCCCOOC 277.6, H-H in hydrogen ([H][H]) 435.4